Calculated geometry (gas phase, Å, at the energy minimum):

C=CO[C@@H](/C=C/CN)[C@@H]1CO1, C8H13NO2

Rotational constants (GHz): 1.086, 0.913, 0.560

24
C=CO[C@@H](/C=C/CN)[C@@H]1CO1
C -1.688 2.078 -1.394
C -2.326 1.230 -0.588
O -1.926 -0.003 -0.181
C -0.764 -0.549 -0.791
C 0.522 -0.069 -0.187
C 0.604 0.720 0.880
C 1.886 1.208 1.499
N 3.135 0.763 0.906
C -0.942 -2.047 -0.678
C -0.431 -2.800 0.460
O 0.239 -2.832 -0.809
H -0.712 1.884 -1.808
H -2.167 3.015 -1.629
H -3.289 1.464 -0.158
H -0.777 -0.292 -1.856
H 1.416 -0.428 -0.682
H -0.311 1.059 1.354
H 1.879 2.300 1.494
H 1.890 0.923 2.554
H 3.186 -0.247 0.905
H 3.191 1.058 -0.059
H -1.804 -2.435 -1.210
H 0.104 -2.274 1.239
H -0.914 -3.727 0.738

C=CO[C@@H](/C=C/CN)[C@H]1CO1, C8H13NO2

Rotational constants (GHz): 1.222, 0.764, 0.519

24
C=CO[C@@H](/C=C/CN)[C@H]1CO1
C 1.917 0.132 -2.084
C 1.743 -1.060 -1.514
O 1.157 -1.341 -0.322
C 0.790 -0.242 0.499
C -0.526 0.376 0.126
C -1.345 -0.090 -0.812
C -2.684 0.496 -1.165
N -3.137 1.652 -0.411
C 0.730 -0.784 1.903
C 1.860 -0.642 2.813
O 0.716 0.217 2.918
H 2.425 0.173 -3.033
H 1.556 1.053 -1.655
H 2.080 -1.973 -1.983
H 1.580 0.517 0.466
H -0.797 1.241 0.721
H -1.042 -0.959 -1.387
H -2.678 0.764 -2.224
H -3.440 -0.287 -1.068
H -2.480 2.416 -0.505
H -3.188 1.433 0.575
H 0.027 -1.596 2.052
H 1.978 -1.340 3.631
H 2.761 -0.157 2.460

C=CO[C@@H](/C=C\CN)[C@@H]1CO1, C8H13NO2

Rotational constants (GHz): 1.269, 0.809, 0.575

24
C=CO[C@@H](/C=C\CN)[C@@H]1CO1
C 1.434 -1.259 -1.805
C 0.431 -0.764 -2.532
O -0.682 -0.123 -2.104
C -0.816 0.077 -0.697
C 0.034 1.230 -0.252
C 0.842 1.268 0.809
C 1.128 0.157 1.769
N 2.575 0.051 1.954
C -2.270 0.370 -0.465
C -2.892 0.023 0.807
O -3.131 -0.760 -0.367
H 2.235 -1.762 -2.322
H 1.488 -1.183 -0.731
H 0.416 -0.849 -3.609
H -0.572 -0.850 -0.175
H -0.061 2.116 -0.870
H 1.386 2.183 1.013
H 0.654 -0.774 1.440
H 0.693 0.405 2.739
H 3.020 -0.209 1.084
H 2.797 -0.667 2.629
H -2.673 1.194 -1.043
H -3.740 0.594 1.160
H -2.296 -0.467 1.568

C=CO[C@@H](/C=C\CN)[C@H]1CO1, C8H13NO2

Rotational constants (GHz): 1.157, 1.028, 0.679

24
C=CO[C@@H](/C=C\CN)[C@H]1CO1
C 0.499 -2.716 -0.584
C 0.541 -2.063 -1.746
O 0.329 -0.741 -1.968
C 0.050 0.054 -0.816
C 1.321 0.334 -0.064
C 1.509 0.508 1.246
C 0.551 0.437 2.396
N -0.841 0.224 2.020
C -0.539 1.328 -1.361
C -1.984 1.489 -1.468
O -1.248 2.119 -0.405
H 0.680 -3.779 -0.596
H 0.299 -2.239 0.362
H 0.754 -2.565 -2.679
H -0.689 -0.438 -0.187
H 2.183 0.444 -0.714
H 2.522 0.745 1.556
H 0.860 -0.398 3.031
H 0.705 1.342 2.998
H -1.407 0.146 2.853
H -1.182 1.027 1.499
H 0.105 1.896 -2.024
H -2.397 2.174 -2.196
H -2.622 0.673 -1.154

C=CO[C@@H](/C=C/CN)c1ccc(N)cc1, C12H16N2O

Rotational constants (GHz): 0.718, 0.396, 0.287

31
C=CO[C@@H](/C=C/CN)c1ccc(N)cc1
C 3.578 -0.045 -0.051
C 3.000 -0.835 -0.957
O 1.726 -0.795 -1.420
C 0.892 0.264 -0.939
C -0.240 0.352 -1.923
C -1.534 0.345 -1.608
C -2.667 0.454 -2.591
N -2.337 0.571 -4.001
C 0.459 0.044 0.487
C 0.191 -1.234 0.968
C -0.242 -1.427 2.271
C -0.430 -0.339 3.127
N -0.808 -0.537 4.457
C -0.163 0.944 2.647
C 0.279 1.126 1.342
H 3.059 0.737 0.478
H 4.617 -0.217 0.181
H 3.542 -1.635 -1.441
H 1.472 1.194 -0.992
H 0.074 0.435 -2.957
H -1.823 0.256 -0.566
H -3.282 1.314 -2.315
H -3.315 -0.417 -2.466
H -1.774 1.396 -4.163
H -1.782 -0.220 -4.299
H 0.335 -2.085 0.316
H -0.433 -2.429 2.634
H -1.314 -1.391 4.619
H -1.276 0.250 4.875
H -0.289 1.797 3.301
H 0.485 2.129 0.988

C=CO[C@@H](/C=C\CO)C(N)=O, C7H11NO3

Rotational constants (GHz): 1.763, 0.700, 0.609

22
C=CO[C@@H](/C=C\CO)C(N)=O
C 1.932 -0.942 3.053
C 0.989 -0.862 2.120
O 0.896 0.216 1.288
C 0.030 0.042 0.170
C -0.376 1.416 -0.283
C -1.454 1.751 -0.992
C -2.561 0.886 -1.520
O -2.475 -0.482 -1.213
C 0.740 -0.696 -0.971
N 2.072 -0.797 -0.850
O 0.112 -1.133 -1.925
H 2.666 -0.160 3.179
H 1.950 -1.793 3.713
H 0.235 -1.628 1.977
H -0.840 -0.551 0.447
H 0.330 2.187 -0.003
H -1.565 2.801 -1.245
H -2.626 1.048 -2.603
H -3.503 1.241 -1.099
H -1.675 -0.831 -1.640
H 2.589 -1.264 -1.572
H 2.534 -0.447 -0.031